Reaction thermochemistry (computed, isolated molecules, 298.15 K, ±3 kJ/mol):

{"reaction": "CC(=O)CC(C)Cc1ccccc1 + ClCl ⇌ CC(=O)CC(C)Cc1ccccc1Cl + Cl", "reaction_enthalpy_kj_per_mol": -124.1, "gibbs_energy_of_reaction_kj_per_mol": -119.0}
{"reaction": "CN(C)c1ccc(CN)s1 + C ⇌ CN + Cc1ccc(N(C)C)s1", "reaction_enthalpy_kj_per_mol": 18.8, "gibbs_energy_of_reaction_kj_per_mol": 10.7}
{"reaction": "C=CC(NC=CC#N)c1ccncc1 + C=CC=C ⇌ N#CC=CNC(c1ccncc1)C1CC=CCC1", "reaction_enthalpy_kj_per_mol": -171.4, "gibbs_energy_of_reaction_kj_per_mol": -109.0}
{"reaction": "CC(C)c1cnccc1C1CC1 + ClCl ⇌ CC(C)c1cnc(Cl)cc1C1CC1 + Cl", "reaction_enthalpy_kj_per_mol": -130.6, "gibbs_energy_of_reaction_kj_per_mol": -128.7}
{"reaction": "CC(C)(C)CCc1cccc(Br)c1 + Cl ⇌ CC(C)(C)CCc1cccc(Cl)c1 + Br", "reaction_enthalpy_kj_per_mol": 4.5, "gibbs_energy_of_reaction_kj_per_mol": 4.2}
{"reaction": "C=CC(SC#N)[N+](=O)[O-] + Br ⇌ CC(Br)C(SC#N)[N+](=O)[O-]", "reaction_enthalpy_kj_per_mol": -77.0, "gibbs_energy_of_reaction_kj_per_mol": -30.4}
{"reaction": "COC(=O)c1cccc(Cl)c1 + ClCl ⇌ O=C(OCCl)c1cccc(Cl)c1 + Cl", "reaction_enthalpy_kj_per_mol": -110.9, "gibbs_energy_of_reaction_kj_per_mol": -109.1}
{"reaction": "CC(C)CNS(=O)(=O)c1cccc(O)c1 + ClCl ⇌ CC(C)C(Cl)NS(=O)(=O)c1cccc(O)c1 + Cl", "reaction_enthalpy_kj_per_mol": -132.6, "gibbs_energy_of_reaction_kj_per_mol": -128.7}